Calculated bond dissociation enthalpy by substituent (isolated molecules, 298.15 K, ±2 kJ/mol)

substituent,molecule,product,bond dissociation enthalpy (kJ/mol)
methoxy,COCC(C)CNC(C)=O,COC[C](C)CNC(C)=O + [H],411
aminomethyl,CC(=O)NCC(C)CCN,C[C](CCN)CNC(C)=O + [H],414
methoxycarbonyl,COC(=O)CC(C)CNC(C)=O,COC(=O)C[C](C)CNC(C)=O + [H],409
amino,CC(=O)NCC(C)CN,C[C](CN)CNC(C)=O + [H],411
tert-butyl,CC(=O)NCC(C)CC(C)(C)C,C[C](CNC(C)=O)CC(C)(C)C + [H],402
methylthio,CSCC(C)CNC(C)=O,CSC[C](C)CNC(C)=O + [H],398
carboxy,CC(=O)NCC(C)CC(=O)O,C[C](CNC(C)=O)CC(=O)O + [H],406
trifluoromethyl,CC(=O)NCC(C)CC(F)(F)F,C[C](CNC(C)=O)CC(F)(F)F + [H],409
cyano,CC(=O)NCC(C)CC#N,C[C](CC#N)CNC(C)=O + [H],411
ethyl,CCCC(C)CNC(C)=O,CCC[C](C)CNC(C)=O + [H],408
fluoro,CC(=O)NCC(C)CF,C[C](CF)CNC(C)=O + [H],409
mercapto,CC(=O)NCC(C)CS,C[C](CS)CNC(C)=O + [H],401
methyl,CCC(C)CNC(C)=O,CC[C](C)CNC(C)=O + [H],409
dimethylamino,CC(=O)NCC(C)CN(C)C,C[C](CNC(C)=O)CN(C)C + [H],407
bromo,CC(=O)NCC(C)CBr,C[C](CBr)CNC(C)=O + [H],392
hydroxy,CC(=O)NCC(C)CO,C[C](CO)CNC(C)=O + [H],412
cyclopropyl,CC(=O)NCC(C)CC1CC1,C[C](CNC(C)=O)CC1CC1 + [H],405
nitro,CC(=O)NCC(C)C[N+](=O)[O-],C[C](CNC(C)=O)C[N+](=O)[O-] + [H],408
benzyl,CC(=O)NCC(C)CCc1ccccc1,C[C](CCc1ccccc1)CNC(C)=O + [H],410
hydroxymethyl,CC(=O)NCC(C)CCO,C[C](CCO)CNC(C)=O + [H],418

substituent,molecule,product,bond dissociation enthalpy (kJ/mol)
aminomethyl,CCC(N)C(=O)NCCN,CCC([NH])C(=O)NCCN + [H],419
ethyl,CCCNC(=O)C(N)CC,CCCNC(=O)C([NH])CC + [H],419
acetoxy,CCC(N)C(=O)NCOC(C)=O,CCC([NH])C(=O)NCOC(C)=O + [H],421
methoxy,CCC(N)C(=O)NCOC,CCC([NH])C(=O)NCOC + [H],419
4-pyridyl,CCC(N)C(=O)NCc1ccncc1,CCC([NH])C(=O)NCc1ccncc1 + [H],419
H,CCC(N)C(=O)NC,CCC([NH])C(=O)NC + [H],418
ethynyl,C#CCNC(=O)C(N)CC,C#CCNC(=O)C([NH])CC + [H],419
carbamoyl,CCC(N)C(=O)NCC(N)=O,CCC([NH])C(=O)NCC(N)=O + [H],420
dimethylamino,CCC(N)C(=O)NCN(C)C,CCC([NH])C(=O)NCN(C)C + [H],422
nitro,CCC(N)C(=O)NC[N+](=O)[O-],CCC([NH])C(=O)NC[N+](=O)[O-] + [H],421
acetyl,CCC(N)C(=O)NCC(C)=O,CCC([NH])C(=O)NCC(C)=O + [H],420
isopropyl,CCC(N)C(=O)NCC(C)C,CCC([NH])C(=O)NCC(C)C + [H],419
hydroxymethyl,CCC(N)C(=O)NCCO,CCC([NH])C(=O)NCCO + [H],417
carboxymethyl,CCC(N)C(=O)NCCC(=O)O,CCC([NH])C(=O)NCCC(=O)O + [H],419
methylsulfonyl,CCC(N)C(=O)NCS(C)(=O)=O,CCC([NH])C(=O)NCS(C)(=O)=O + [H],422
fluoro,CCC(N)C(=O)NCF,CCC([NH])C(=O)NCF + [H],420
bromo,CCC(N)C(=O)NCBr,CCC([NH])C(=O)NCBr + [H],420
acetamido,CCC(N)C(=O)NCNC(C)=O,CCC([NH])C(=O)NCNC(C)=O + [H],420
mercapto,CCC(N)C(=O)NCS,CCC([NH])C(=O)NCS + [H],418
trifluoromethyl,CCC(N)C(=O)NCC(F)(F)F,CCC([NH])C(=O)NCC(F)(F)F + [H],419